**Calculated enthalpies of homolysis of COC(=O)c1ccnc(NC(C)=O)c1 (gas phase, 298.15 K, machine-learned potential, ±2 kJ/mol)**

bond: radicals formed | enthalpy of homolysis (kJ/mol)
C-O: methyl radical, [CH3] + CC(=O)Nc1cc(C([O])=O)ccn1 | 371
C-O: methoxy radical, C[O] + CC(=O)Nc1cc([C]=O)ccn1 | 425
C-C: CO[C]=O + CC(=O)Nc1c[c]ccn1 | 443
C-N: COC(=O)c1c[c]ncc1 + CC([NH])=O | 465
C-N: COC(=O)c1ccnc([NH])c1 + acetyl radical, C[C]=O | 366
C-C: COC(=O)c1ccnc(N[C]=O)c1 + methyl radical, [CH3] | 371
C-H: [CH2]OC(=O)c1ccnc(NC(C)=O)c1 + hydrogen atom, [H] | 416
C-H: COC(=O)c1[c]cnc(NC(C)=O)c1 + hydrogen atom, [H] | 485
C-H: COC(=O)c1c[c]nc(NC(C)=O)c1 + hydrogen atom, [H] | 454
N-H: COC(=O)c1ccnc([N]C(C)=O)c1 + hydrogen atom, [H] | 439
C-H: [CH2]C(=O)Nc1cc(C(=O)OC)ccn1 + hydrogen atom, [H] | 410
C-H: COC(=O)c1[c]c(NC(C)=O)ncc1 + hydrogen atom, [H] | 482